# Computed conformers of C=C(C)C(C(=O)O)C(=O)O (isolated molecules, atoms numbered as in the SMILES, hydrogens last, from a machine-learned potential, ±0.4 kJ/mol)

conformer	shape	relative energy (kJ/mol)
1	C1-C2-C4-C5 -110°; C2-C4-C5-O6 -89°; C4-C5-O7-H17 -177°; C2-C4-C8-O9 -82°; C4-C8-O10-H18 6°; hydrogen bond O10-H···O6 1.78 Å	0.00
2	C1-C2-C4-C5 112°; C2-C4-C5-O6 10°; C4-C5-O7-H17 -178°; C2-C4-C8-O9 -101°; C4-C8-O10-H18 -177°	1.74
3	C1-C2-C4-C5 -115°; C2-C4-C5-O6 -2°; C4-C5-O7-H17 179°; C2-C4-C8-O9 88°; C4-C8-O10-H18 177°	1.85
4	C1-C2-C4-C5 18°; C2-C4-C5-O6 -87°; C4-C5-O7-H17 -177°; C2-C4-C8-O9 5°; C4-C8-O10-H18 -178°	4.09
5	C1-C2-C4-C5 -101°; C2-C4-C5-O6 -151°; C4-C5-O7-H17 -4°; C2-C4-C8-O9 -33°; C4-C8-O10-H18 -8°; hydrogen bond O10-H···O6 1.71 Å	5.56